# Computed reaction enthalpies from bond strengths (isolated molecules, 298.15 K, bond dissociation enthalpies in kJ/mol, from a machine-learned potential, ±2 kJ/mol)

O=CCC=Cc1ccc(Cl)cc1 + hydrogen ([H][H]) -> hydrogen chloride (Cl) + O=CCC=Cc1ccccc1: ΔH -60.8 kJ/mol
  broken: Cl-C in O=CCC=Cc1ccc(Cl)cc1 406.9, H-H in hydrogen ([H][H]) 435.4
  formed: Cl-H in hydrogen chloride (Cl) 431.1, C-H in O=CCC=Cc1ccccc1 472.0

O=CCC=Cc1cccs1 + methane (C) -> CC(=O)CC=Cc1cccs1 + hydrogen ([H][H]): ΔH 21.9 kJ/mol
  broken: C-H in O=CCC=Cc1cccs1 372.0, C-H in methane (C) 438.0
  formed: C-C in CC(=O)CC=Cc1cccs1 352.7, H-H in hydrogen ([H][H]) 435.4